Isomers, calculated (isolated molecules, 298.15 K):

**C16H24ClN3O (±0.013 eV)**

isomer	ΔH relative to the lowest isomer listed (eV)
N#C[C@]1(N[C@H]2CCC[C@H]3CCN[C@H]32)CCC[C@H]1C(=O)CCl	0.052
N#C[C@]1(N[C@H]2CCC[C@H]3CCN[C@@H]32)CCC[C@H]1C(=O)CCl	0.048
N#C[C@]1(N[C@H]2CCC[C@H]3CCN[C@H]32)CCC[C@@H]1C(=O)CCl	0.041
N#C[C@]1(N[C@H]2CCC[C@H]3CCN[C@@H]32)CCC[C@@H]1C(=O)CCl	0.000

**C10H7NO3 (±0.03 eV)**

isomer	ΔH relative to the lowest isomer listed (eV)
O=C=C/C=C/c1ccc([N+](=O)[O-])cc1	4.765
O=[N+]([O-])c1cocc1-c1ccccc1	4.443
C=Cc1cc2ccc([N+](=O)[O-])cc2o1	4.189
O=C(Oc1ccccc1)c1ccon1	2.488
O=C(Oc1ccccc1)c1ncco1	1.548
O=C(Oc1ccccc1)c1cocn1	1.410
O=C(O)c1ccc(-c2ccncc2)o1	1.005
N#CCC(=O)c1cccc(C(=O)O)c1	0.627
NC(=O)c1cc(=O)c2ccccc2o1	0.542
O=C(O)c1cccc2nccc(O)c12	0.093
O=Cc1cccc2cc(C(=O)O)[nH]c12	0.016
O=Cc1cc2cccc(C(=O)O)c2[nH]1	0.000

**C12H21NO5S (±0.013 eV)**

isomer	ΔH relative to the lowest isomer listed (eV)
CO[C@H]1CCS[C@](N)(CC(=O)[C@@]2(O)CO2)[C@@H]1CCO	0.151
CO[C@H]1CCS[C@](N)(CC(=O)[C@]2(O)CO2)[C@H]1CCO	0.023
CO[C@H]1CCS[C@](N)(CC(=O)[C@@]2(O)CO2)[C@H]1CCO	0.016
CO[C@H]1CCS[C@](N)(CC(=O)[C@]2(O)CO2)[C@@H]1CCO	0.000

**C4H4FNO3S (±0.02 eV)**

isomer	ΔH relative to the lowest isomer listed (eV)
CS(=O)(=O)c1cc(F)no1	1.239
CS(=O)(=O)c1cc(F)on1	1.174
CS(=O)(=O)c1nc(F)co1	0.318
CS(=O)(=O)c1coc(F)n1	0.000